Conformers, calculated (isolated molecules, atoms numbered as in the SMILES, hydrogens last, ±0.1 kcal/mol):

**O=C(CBr)SC[N+](=O)[O-]**

conformer	shape	energy above the lowest (kcal/mol)
1	O1-C2-C3-Br4 -155°; O1-C2-S5-C6 -7°; C2-S5-C6-N7 -81°; S5-C6-N7-O8 17°	0.00
2	O1-C2-C3-Br4 -109°; O1-C2-S5-C6 -3°; C2-S5-C6-N7 -79°; S5-C6-N7-O8 7°	0.57
3	O1-C2-C3-Br4 100°; O1-C2-S5-C6 -3°; C2-S5-C6-N7 -83°; S5-C6-N7-O8 13°	1.02
4	O1-C2-C3-Br4 26°; O1-C2-S5-C6 8°; C2-S5-C6-N7 85°; S5-C6-N7-O8 -22°	1.10

13
O=C(CBr)SC[N+](=O)[O-] conformer 1, 0.00 kcal/mol
O 1.0857 1.0056 -0.5159
C -0.0253 1.0425 -0.0579
C -0.9654 2.1717 -0.4107
Br -2.3305 2.5084 0.9112
S -0.6945 -0.2355 0.9899
C 0.6593 -1.3704 0.8171
N 0.6171 -2.1943 -0.4512
O -0.0965 -1.8388 -1.3669
O 1.3576 -3.1632 -0.4478
H -0.3878 3.0790 -0.5450
H -1.4755 1.9105 -1.3340
H 1.6043 -0.8359 0.7742
H 0.6515 -2.0795 1.6370

13
O=C(CBr)SC[N+](=O)[O-] conformer 2, 0.57 kcal/mol
O -0.6232 1.0674 -0.8728
C -0.5886 0.7727 0.2914
C -1.5935 1.2767 1.2969
Br -0.7504 2.5674 2.4699
S 0.6398 -0.3230 0.9821
C 1.4687 -0.7098 -0.5361
N 0.7611 -1.7404 -1.3918
O -0.3466 -2.1233 -1.0781
O 1.3969 -2.0934 -2.3704
H -2.3960 1.7819 0.7732
H -1.9662 0.4741 1.9254
H 1.5486 0.1708 -1.1664
H 2.4494 -1.1211 -0.3233

13
O=C(CBr)SC[N+](=O)[O-] conformer 3, 1.02 kcal/mol
O 0.4228 -0.5256 -1.4181
C -0.5381 0.0052 -0.9300
C -1.9244 -0.0874 -1.5152
Br -2.9283 -1.4216 -0.5344
S -0.4620 0.9958 0.5525
C 1.2622 0.7713 0.8991
N 1.5831 -0.5139 1.6310
O 0.7375 -1.3799 1.7117
O 2.7212 -0.5693 2.0671
H -1.8583 -0.4170 -2.5452
H -2.4680 0.8478 -1.4250
H 1.8317 0.7188 -0.0249
H 1.6207 1.5757 1.5315

13
O=C(CBr)SC[N+](=O)[O-] conformer 4, 1.10 kcal/mol
O 0.1052 -0.2323 1.5420
C -0.5581 0.4171 0.7875
C -1.9742 0.8841 1.0242
Br -2.3908 1.0385 2.8926
S 0.0104 0.9240 -0.8373
C 1.5166 -0.0115 -0.8648
N 1.3371 -1.4396 -1.3274
O 0.2393 -1.9517 -1.2435
O 2.3577 -1.9790 -1.7206
H -2.1465 1.8484 0.5546
H -2.6487 0.1481 0.5921
H 2.2316 0.4409 -1.5418
H 1.9206 -0.0869 0.1424

**NC[C@H](Br)[C@H]1CO1**

conformer	shape	energy above the lowest (kcal/mol)
1	H8-N1-C2-C3 -73°; N1-C2-C3-Br4 62°; C2-C3-C5-C6 -147°	0.00
2	H8-N1-C2-C3 57°; N1-C2-C3-Br4 -63°; C2-C3-C5-C6 -146°	0.06
3	H8-N1-C2-C3 64°; N1-C2-C3-Br4 -176°; C2-C3-C5-C6 -151°	0.30
4	H8-N1-C2-C3 -60°; N1-C2-C3-Br4 -168°; C2-C3-C5-C6 -145°	1.02
5	H8-N1-C2-C3 51°; N1-C2-C3-Br4 57°; C2-C3-C5-C6 -36°; hydrogen bond N1-H···O7 2.24 Å	1.76

15
NC[C@H](Br)[C@H]1CO1 conformer 1, 0.00 kcal/mol
N -0.2072 -2.1197 -0.1184
C 0.8852 -1.1626 -0.2142
C 0.5198 0.1517 0.4473
Br 0.1938 -0.1290 2.3602
C -0.6976 0.7904 -0.1445
C -0.8041 2.2413 -0.2121
O -0.4294 1.4814 -1.3697
H -0.2893 -2.4588 0.8311
H -0.0262 -2.9185 -0.7089
H 1.0511 -0.9358 -1.2695
H 1.8321 -1.5157 0.2059
H 1.3569 0.8436 0.4027
H -1.5921 0.1821 -0.1513
H -1.7810 2.7020 -0.2687
H -0.0120 2.8476 0.2101

15
NC[C@H](Br)[C@H]1CO1 conformer 2, 0.06 kcal/mol
N 2.2805 -0.9796 0.8009
C 1.0657 -0.2012 0.9276
C 0.2302 -0.0284 -0.3337
Br 1.2483 0.9551 -1.6852
C -1.0358 0.7269 -0.0763
C -2.2560 0.4204 -0.8108
O -2.0665 -0.0584 0.5279
H 2.8831 -0.5766 0.0951
H 2.0709 -1.9252 0.5099
H 0.4177 -0.6812 1.6640
H 1.3195 0.7861 1.3157
H 0.0038 -0.9905 -0.7895
H -0.9145 1.7181 0.3478
H -2.2281 -0.3450 -1.5761
H -3.0187 1.1794 -0.9173

15
NC[C@H](Br)[C@H]1CO1 conformer 3, 0.30 kcal/mol
N -1.8642 -0.9661 0.5921
C -0.9925 -1.1458 -0.5573
C -0.0260 0.0110 -0.7867
Br 0.9838 -0.3186 -2.4309
C 0.9715 0.1782 0.3177
C 1.5314 1.4843 0.6374
O 0.5024 0.9128 1.4559
H -2.4753 -0.1727 0.4509
H -1.3252 -0.7651 1.4242
H -1.6051 -1.2808 -1.4470
H -0.4146 -2.0619 -0.4265
H -0.5598 0.9452 -0.9500
H 1.5472 -0.7089 0.5619
H 2.5034 1.5472 1.1069
H 1.2230 2.3410 0.0515

15
NC[C@H](Br)[C@H]1CO1 conformer 4, 1.02 kcal/mol
N -0.0334 1.8294 0.9681
C 1.0729 0.9772 0.5476
C 0.5617 -0.4448 0.4031
Br 2.0773 -1.6615 0.2172
C -0.2936 -0.6389 -0.8123
C -1.4332 -1.5460 -0.8029
O -1.6287 -0.1289 -0.7077
H -0.7836 1.8100 0.2902
H 0.2758 2.7868 1.0591
H 1.8398 1.0016 1.3199
H 1.5471 1.2706 -0.3973
H 0.0303 -0.7491 1.3007
H 0.1939 -0.4222 -1.7574
H -1.7698 -1.9879 -1.7306
H -1.6564 -2.0962 0.1023

**C=C(C)C[C@](N)(C#N)c1ccc(F)cc1**

conformer	shape	energy above the lowest (kcal/mol)
1	C1-C2-C4-C5 -86°; C2-C4-C5-N6 -175°; C4-C5-N6-H23 -177°; C4-C5-C9-C10 -77°	0.00
2	C1-C2-C4-C5 82°; C2-C4-C5-N6 52°; C4-C5-N6-H23 179°; C4-C5-C9-C10 -78°	0.68
3	C1-C2-C4-C5 -102°; C2-C4-C5-N6 -67°; C4-C5-N6-H23 -176°; C4-C5-C9-C10 -93°	1.36
4	C1-C2-C4-C5 89°; C2-C4-C5-N6 -66°; C4-C5-N6-H23 176°; C4-C5-C9-C10 74°	2.12
5	C1-C2-C4-C5 -1°; C2-C4-C5-N6 180°; C4-C5-N6-H23 178°; C4-C5-C9-C10 -58°	2.43

**C=C(CN)c1ccc2[nH]nnc2c1C(=O)OC**

conformer	shape	energy above the lowest (kcal/mol)
1	C1-C2-C3-N4 -121°; C2-C3-N4-H22 -70°; C1-C2-C5-C6 -115°; C12-C13-C14-O15 -120°; C13-C14-O16-C17 -176°	0.00
2	C1-C2-C3-N4 0°; C2-C3-N4-H22 56°; C1-C2-C5-C6 -102°; C12-C13-C14-O15 -126°; C13-C14-O16-C17 -177°	0.90
3	C1-C2-C3-N4 -120°; C2-C3-N4-H22 -66°; C1-C2-C5-C6 -124°; C12-C13-C14-O15 71°; C13-C14-O16-C17 -179°	0.95
4	C1-C2-C3-N4 -9°; C2-C3-N4-H22 173°; C1-C2-C5-C6 -95°; C12-C13-C14-O15 -132°; C13-C14-O16-C17 -177°	1.04
5	C1-C2-C3-N4 -113°; C2-C3-N4-H22 75°; C1-C2-C5-C6 99°; C12-C13-C14-O15 127°; C13-C14-O16-C17 176°	1.52